**Calculated reaction enthalpies from bond strengths (gas phase, 298.15 K, bond dissociation enthalpies in kcal/mol, ±0.5 kcal/mol)**

CN1CCOC(Cc2ccccc2)C1 + C (methane) → CCN1CCOC(Cc2ccccc2)C1 + [H][H] (hydrogen); broken C-H in CN1CCOC(Cc2ccccc2)C1 93.1, C-H in C (methane) 104.7; formed C-C in CCN1CCOC(Cc2ccccc2)C1 82.1, H-H in [H][H] (hydrogen) 104.1; ΔH 197.8 - 186.2 = 11.6 kcal/mol

CN1CCOCC1 + ClCl (chlorine) → CN1CCOCC1Cl + Cl (hydrogen chloride); broken C-H in CN1CCOCC1 93.1, Cl-Cl in ClCl (chlorine) 57.8; formed C-Cl in CN1CCOCC1Cl 82.4, H-Cl in Cl (hydrogen chloride) 103.0; ΔH 150.9 - 185.4 = -34.5 kcal/mol